**Bond dissociation enthalpies, computed (gas phase, 298.15 K, ±0.6 kcal/mol)**

**NCc1cc(C(=O)O)cc([N+](=O)[O-])c1**

bond: radicals formed; bond dissociation enthalpy (kcal/mol)
C-H: NCc1cc(C(=O)O)[c]c([N+](=O)[O-])c1 + [H]; 116.9
C-H: NCc1[c]c([N+](=O)[O-])cc(C(=O)O)c1 + [H]; 115.7
C-H: NCc1[c]c(C(=O)O)cc([N+](=O)[O-])c1 + [H]; 115.2
O-H: NCc1cc(C([O])=O)cc([N+](=O)[O-])c1 + [H]; 110.5
C-O: NCc1cc([C]=O)cc([N+](=O)[O-])c1 + [OH]; 110.2
C-C: NCc1c[c]cc([N+](=O)[O-])c1 + O=[C]O; 106.6
N-H: [NH]Cc1cc(C(=O)O)cc([N+](=O)[O-])c1 + [H]; 100.3
C-C: [CH2]N + O=C(O)c1c[c]cc([N+](=O)[O-])c1; 97.1
C-H: N[CH]c1cc(C(=O)O)cc([N+](=O)[O-])c1 + [H]; 79.2
C-N: [NH2] + [CH2]c1cc(C(=O)O)cc([N+](=O)[O-])c1; 74.2
C-N: NCc1c[c]cc(C(=O)O)c1 + O=[N+][O-]; 72.7

**NCc1cc(C(N)=O)cc(-c2ccccc2)c1**

C-C: NCc1c[c]cc(C(N)=O)c1 + [c]1ccccc1; 118.2
C-H: NCc1cc(C(N)=O)cc(-c2cc[c]cc2)c1 + [H]; 113.0
C-H: NCc1cc(C(N)=O)cc(-c2c[c]ccc2)c1 + [H]; 112.6
C-H: NCc1[c]c(-c2ccccc2)cc(C(N)=O)c1 + [H]; 112.5
C-H: NCc1cc(C(N)=O)cc(-c2[c]cccc2)c1 + [H]; 112.2
C-H: NCc1[c]c(C(N)=O)cc(-c2ccccc2)c1 + [H]; 111.6
C-H: NCc1cc(C(N)=O)[c]c(-c2ccccc2)c1 + [H]; 111.0
N-H: [NH]C(=O)c1cc(CN)cc(-c2ccccc2)c1 + [H]; 111.0
C-C: NCc1c[c]cc(-c2ccccc2)c1 + N[C]=O; 100.9
N-H: [NH]Cc1cc(C(N)=O)cc(-c2ccccc2)c1 + [H]; 99.9
C-N: NCc1cc([C]=O)cc(-c2ccccc2)c1 + [NH2]; 98.1
C-C: [CH2]N + NC(=O)c1c[c]cc(-c2ccccc2)c1; 96.0
C-H: N[CH]c1cc(C(N)=O)cc(-c2ccccc2)c1 + [H]; 80.6
C-N: [NH2] + [CH2]c1cc(C(N)=O)cc(-c2ccccc2)c1; 73.9